# Effects of one substituent, calculated (isolated molecules, 298.15 K, machine-learned potential, ±0.03 eV)

## Addition of bromine to the C=C bond with BrBr

substituent,molecule,product,reaction enthalpy (eV)
benzyl,CC(=O)OC1=CC(Cc2ccccc2)C1,CC(=O)OC1(Br)CC(Cc2ccccc2)C1Br,-1.411
H,CC(=O)OC1=CCC1,CC(=O)OC1(Br)CCC1Br,-1.367
4-methylphenyl,CC(=O)OC1=CC(c2ccc(C)cc2)C1,CC(=O)OC1(Br)CC(c2ccc(C)cc2)C1Br,-1.353
4-chlorophenyl,CC(=O)OC1=CC(c2ccc(Cl)cc2)C1,CC(=O)OC1(Br)CC(c2ccc(Cl)cc2)C1Br,-1.341
silyl,CC(=O)OC1=CC([SiH3])C1,CC(=O)OC1(Br)CC([SiH3])C1Br,-1.333
2-furyl,CC(=O)OC1=CC(c2ccco2)C1,CC(=O)OC1(Br)CC(c2ccco2)C1Br,-1.321
cyano,CC(=O)OC1=CC(C#N)C1,CC(=O)OC1(Br)CC(C#N)C1Br,-1.260

## Bond dissociation enthalpy

substituent,molecule,product,bond dissociation enthalpy (eV)
hydroxy,OCC(F)CO,O[CH]C(F)CO + [H],3.992
methoxy,COCC(F)CO,CO[CH]C(F)CO + [H],4.081
methoxycarbonyl,COC(=O)CC(F)CO,COC(=O)[CH]C(F)CO + [H],4.185
dihydroxyboryl,OCC(F)CB(O)O,OCC(F)[CH]B(O)O + [H],4.232
tert-butyl,CC(C)(C)CC(F)CO,CC(C)(C)[CH]C(F)CO + [H],4.304
aminomethyl,NCCC(F)CO,NC[CH]C(F)CO + [H],4.324
H,CC(F)CO,[CH2]C(F)CO + [H],4.468
trifluoromethyl,OCC(F)CC(F)(F)F,OCC(F)[CH]C(F)(F)F + [H],4.483